Relaxed molecules: calculated positions (Å); atoms in the order of the SMILES, hydrogens last

# C=C/C=C(\C(=O)C(F)(F)F)c1ccccc1

Positions:
C1 -1.858 -2.792 -2.575
C2 -1.016 -2.497 -1.574
C3 -0.907 -1.145 -1.064
C4 -0.115 -0.697 -0.064
C5 0.764 -1.646 0.667
O6 0.457 -2.762 1.001
C7 2.212 -1.185 0.996
F8 2.650 -0.268 0.134
F9 2.273 -0.663 2.224
F10 3.038 -2.220 0.949
C11 -0.090 0.735 0.308
C12 -0.147 1.112 1.652
C13 -0.163 2.455 2.007
C14 -0.120 3.438 1.025
C15 -0.059 3.070 -0.316
C16 -0.042 1.729 -0.672
H17 -2.482 -2.030 -3.023
H18 -1.942 -3.797 -2.960
H19 -0.415 -3.274 -1.125
H20 -1.526 -0.406 -1.563
H21 -0.195 0.354 2.422
H22 -0.214 2.733 3.050
H23 -0.128 4.482 1.301
H24 -0.013 3.830 -1.085
H25 0.034 1.445 -1.713

Bonds of each atom but hydrogen, with their lengths:
C1: C2 1.341, H17 1.082, H18 1.079
C2: C1 1.341, C3 1.449, H19 1.080
C3: C2 1.449, C4 1.352, H20 1.085
C4: C3 1.352, C5 1.486, C11 1.480
C5: C4 1.486, O6 1.205, C7 1.555
O6: C5 1.205
C7: C5 1.555, F8 1.333, F9 1.336, F10 1.325
F8: C7 1.333
F9: C7 1.336
F10: C7 1.325
C11: C4 1.480, C12 1.397, C16 1.397
C12: C11 1.397, C13 1.389, H21 1.082
C13: C12 1.389, C14 1.390, H22 1.081
C14: C13 1.390, C15 1.392, H23 1.080
C15: C14 1.392, C16 1.388, H24 1.082
C16: C11 1.397, C15 1.388, H25 1.082

Double bonds: C1=C2, C3=C4, C5=O6
Aromatic bonds: C11:C12, C11:C16, C12:C13, C13:C14, C14:C15, C15:C16

# CC(=O)CC(=O)N(C)CCN

Positions:
C1 -1.729 -1.425 -1.393
C2 -0.296 -1.855 -1.517
O3 0.070 -2.989 -1.300
C4 0.704 -0.778 -1.920
C5 0.585 0.475 -1.070
O6 0.050 1.481 -1.520
N7 1.098 0.421 0.188
C8 1.470 -0.812 0.854
C9 0.920 1.581 1.043
C10 -0.301 1.479 1.947
N11 -1.481 1.131 1.162
H12 -2.364 -2.297 -1.273
H13 -1.821 -0.769 -0.523
H14 -2.030 -0.841 -2.263
H15 0.473 -0.461 -2.935
H16 1.701 -1.210 -1.896
H17 2.286 -0.604 1.546
H18 0.632 -1.229 1.418
H19 1.804 -1.559 0.144
H20 1.816 1.697 1.655
H21 0.827 2.447 0.394
H22 -0.385 2.430 2.484
H23 -0.150 0.702 2.698
H24 -1.561 1.750 0.363
H25 -2.320 1.230 1.715

Bonds of each atom but hydrogen, with their lengths:
C1: C2 1.501, H12 1.085, H13 1.093, H14 1.090
C2: C1 1.501, O3 1.211, C4 1.524
O3: C2 1.211
C4: C2 1.524, C5 1.519, H15 1.088, H16 1.087
C5: C4 1.519, O6 1.225, N7 1.360
O6: C5 1.225
N7: C5 1.360, C8 1.450, C9 1.452
C8: N7 1.450, H17 1.090, H18 1.093, H19 1.083
C9: N7 1.452, C10 1.523, H20 1.091, H21 1.086
C10: C9 1.523, N11 1.459, H22 1.095, H23 1.091
N11: C10 1.459, H24 1.014, H25 1.010

Double bonds: C2=O3, C5=O6

# C=CCCN(C=O)COC(C)=O

Positions:
C1 0.584 -0.730 2.302
C2 -0.067 0.405 2.049
C3 -1.405 0.464 1.382
C4 -1.468 1.518 0.279
N5 -0.463 1.355 -0.759
C6 0.663 2.136 -0.743
O7 0.891 2.984 0.093
C8 -0.632 0.362 -1.760
O9 -0.312 -0.966 -1.301
C10 0.997 -1.300 -1.384
C11 1.255 -2.663 -0.822
O12 1.836 -0.572 -1.847
H13 0.157 -1.687 2.026
H14 1.542 -0.733 2.799
H15 0.380 1.353 2.328
H16 -1.663 -0.519 0.987
H17 -2.172 0.730 2.116
H18 -2.451 1.501 -0.196
H19 -1.309 2.507 0.703
H20 1.339 1.915 -1.578
H21 -1.679 0.295 -2.043
H22 -0.011 0.595 -2.619
H23 1.532 -2.548 0.225
H24 2.089 -3.114 -1.351
H25 0.371 -3.289 -0.883

Bonds of each atom but hydrogen, with their lengths:
C1: C2 1.333, H13 1.084, H14 1.079
C2: C1 1.333, C3 1.496, H15 1.085
C3: C2 1.496, C4 1.527, H16 1.090, H17 1.094
C4: C3 1.527, N5 1.454, H18 1.092, H19 1.088
N5: C4 1.454, C6 1.370, C8 1.420
C6: N5 1.370, O7 1.212, H20 1.097
O7: C6 1.212
C8: N5 1.420, O9 1.441, H21 1.087, H22 1.085
O9: C8 1.441, C10 1.353
C10: O9 1.353, C11 1.497, O12 1.203
C11: C10 1.497, H23 1.089, H24 1.086, H25 1.085
O12: C10 1.203

Double bonds: C1=C2, C6=O7, C10=O12

# O=C(CCO)CC(=O)C(F)F

Positions:
O1 1.169 -0.123 0.064
C2 0.033 0.256 0.271
C3 -0.351 1.711 0.227
C4 0.841 2.620 -0.011
O5 1.422 2.409 -1.281
C6 -1.069 -0.735 0.591
C7 -0.537 -2.145 0.660
O8 -0.527 -2.797 1.671
C9 0.046 -2.743 -0.627
F10 -0.318 -4.034 -0.727
F11 -0.455 -2.083 -1.705
H12 -1.090 1.840 -0.568
H13 -0.855 1.962 1.164
H14 1.577 2.476 0.784
H15 0.518 3.658 0.014
H16 1.823 1.536 -1.253
H17 -1.522 -0.488 1.551
H18 -1.836 -0.653 -0.181
H19 1.131 -2.667 -0.644

Bonds of each atom but hydrogen, with their lengths:
O1: C2 1.215
C2: O1 1.215, C3 1.505, C6 1.516
C3: C2 1.505, C4 1.518, H12 1.093, H13 1.093
C4: C3 1.518, O5 1.412, H14 1.093, H15 1.087
O5: C4 1.412, H16 0.961
C6: C2 1.516, C7 1.509, H17 1.090, H18 1.091
C7: C6 1.509, O8 1.203, C9 1.534
O8: C7 1.203
C9: C7 1.534, F10 1.345, F11 1.360, H19 1.088
F10: C9 1.345
F11: C9 1.360

Double bonds: O1=C2, C7=O8

# Cc1ccc(Cc2cccc(F)c2)cc1

Positions:
C1 3.101 0.732 3.228
C2 2.130 0.849 2.087
C3 2.555 1.185 0.808
C4 1.646 1.306 -0.242
C5 0.288 1.091 -0.036
C6 -0.705 1.197 -1.168
C7 -1.360 -0.125 -1.487
C8 -0.591 -1.200 -1.937
C9 -1.184 -2.423 -2.220
C10 -2.555 -2.602 -2.056
C11 -3.297 -1.528 -1.607
F12 -4.623 -1.677 -1.441
C13 -2.731 -0.296 -1.321
C14 -0.141 0.748 1.248
C15 0.764 0.633 2.291
H16 2.954 -0.200 3.773
H17 2.970 1.550 3.938
H18 4.129 0.759 2.872
H19 3.608 1.354 0.622
H20 2.000 1.571 -1.229
H21 -0.193 1.572 -2.056
H22 -1.477 1.925 -0.915
H23 0.477 -1.077 -2.054
H24 -0.578 -3.248 -2.568
H25 -3.040 -3.544 -2.264
H26 -3.362 0.511 -0.976
H27 -1.193 0.563 1.428
H28 0.410 0.368 3.280

Bonds of each atom but hydrogen, with their lengths:
C1: C2 1.503, H16 1.090, H17 1.091, H18 1.088
C2: C1 1.503, C3 1.389, C15 1.398
C3: C2 1.389, C4 1.394, H19 1.083
C4: C3 1.394, C5 1.390, H20 1.082
C5: C4 1.390, C6 1.510, C14 1.397
C6: C5 1.510, C7 1.509, H21 1.091, H22 1.091
C7: C6 1.509, C8 1.396, C13 1.392
C8: C7 1.396, C9 1.388, H23 1.081
C9: C8 1.388, C10 1.392, H24 1.081
C10: C9 1.392, C11 1.380, H25 1.080
C11: C10 1.380, F12 1.345, C13 1.386
F12: C11 1.345
C13: C7 1.392, C11 1.386, H26 1.081
C14: C5 1.397, C15 1.386, H27 1.083
C15: C2 1.398, C14 1.386, H28 1.083

Aromatic bonds: C2:C3, C2:C15, C3:C4, C4:C5, C5:C14, C7:C8, C7:C13, C8:C9, C9:C10, C10:C11, C11:C13, C14:C15

# CC(=O)C[C@H](O)C(=O)COC(C)=O

Positions:
C1 -2.352 0.767 2.931
C2 -1.556 1.313 1.785
O3 -2.087 1.781 0.795
C4 -0.049 1.266 1.909
C5 0.632 1.307 0.554
O6 0.409 2.513 -0.150
C7 0.229 0.098 -0.282
O8 -0.237 -0.901 0.211
C9 0.467 0.230 -1.775
O10 0.441 -1.037 -2.410
C11 1.465 -1.844 -2.056
C12 1.321 -3.198 -2.675
O13 2.357 -1.485 -1.332
H14 -3.405 0.994 2.801
H15 -1.988 1.173 3.874
H16 -2.207 -0.314 2.965
H17 0.243 0.370 2.455
H18 0.266 2.131 2.499
H19 1.714 1.226 0.685
H20 -0.549 2.635 -0.148
H21 1.410 0.744 -1.954
H22 -0.340 0.810 -2.217
H23 2.211 -3.783 -2.475
H24 1.156 -3.106 -3.745
H25 0.450 -3.687 -2.243

Bonds of each atom but hydrogen, with their lengths:
C1: C2 1.498, H14 1.085, H15 1.089, H16 1.091
C2: C1 1.498, O3 1.217, C4 1.513
O3: C2 1.217
C4: C2 1.513, C5 1.517, H17 1.089, H18 1.093
C5: C4 1.517, O6 1.414, C7 1.524, H19 1.093
O6: C5 1.414, H20 0.966
C7: C5 1.524, O8 1.208, C9 1.518
O8: C7 1.208
C9: C7 1.518, O10 1.417, H21 1.089, H22 1.088
O10: C9 1.417, C11 1.351
C11: O10 1.351, C12 1.496, O13 1.204
C12: C11 1.496, H23 1.084, H24 1.087, H25 1.088
O13: C11 1.204

Double bonds: C2=O3, C7=O8, C11=O13

# COC[C@](C)(N)C#N

Positions:
C1 -2.293 -1.436 0.482
O2 -1.019 -0.884 0.733
C3 -0.559 -0.122 -0.353
C4 0.804 0.451 0.009
C5 1.362 1.239 -1.171
N6 1.690 -0.660 0.316
C7 0.638 1.376 1.161
N8 0.552 2.108 2.052
H9 -2.272 -2.085 -0.397
H10 -3.035 -0.649 0.323
H11 -2.569 -2.018 1.354
H12 -0.435 -0.749 -1.243
H13 -1.257 0.692 -0.580
H14 1.466 0.568 -2.022
H15 0.708 2.068 -1.431
H16 2.342 1.641 -0.922
H17 2.587 -0.319 0.638
H18 1.285 -1.220 1.056

Bonds of each atom but hydrogen, with their lengths:
C1: O2 1.411, H9 1.093, H10 1.093, H11 1.084
O2: C1 1.411, C3 1.404
C3: O2 1.404, C4 1.522, H12 1.096, H13 1.096
C4: C3 1.522, C5 1.525, N6 1.454, C7 1.487
C5: C4 1.525, H14 1.089, H15 1.087, H16 1.088
N6: C4 1.454, H17 1.012, H18 1.013
C7: C4 1.487, N8 1.156
N8: C7 1.156

Triple bond: C7#N8

# C#C/C=C\C=N/CF

Positions:
C1 -3.220 -0.427 -1.329
C2 -2.285 -0.844 -0.689
C3 -1.205 -1.375 0.074
C4 -0.044 -0.734 0.314
C5 0.202 0.608 -0.214
N6 1.213 1.377 -0.087
C7 2.397 1.111 0.632
F8 2.501 -0.132 1.262
H9 -4.038 -0.049 -1.892
H10 -1.353 -2.366 0.480
H11 0.711 -1.223 0.906
H12 -0.612 1.011 -0.811
H13 2.497 1.865 1.411
H14 3.236 1.180 -0.059

Bonds of each atom but hydrogen, with their lengths:
C1: C2 1.207, H9 1.063
C2: C1 1.207, C3 1.425
C3: C2 1.425, C4 1.348, H10 1.081
C4: C3 1.348, C5 1.463, H11 1.077
C5: C4 1.463, N6 1.277, H12 1.087
N6: C5 1.277, C7 1.411
C7: N6 1.411, F8 1.397, H13 1.089, H14 1.089
F8: C7 1.397

Double bonds: C3=C4, C5=N6
Triple bond: C1#C2